Reaction enthalpies from bond strengths (computed, gas phase, 298.15 K, bond dissociation enthalpies in kJ/mol, machine-learned potential, ±2 kJ/mol):

C#CCC(O)=CN(C)C + chloromethane, CCl → CC#CCC(O)=CN(C)C + hydrogen chloride, Cl; broken C-H in C#CCC(O)=CN(C)C 558.7, C-Cl in chloromethane, CCl 349.7; formed C-C in CC#CCC(O)=CN(C)C 526.0, H-Cl in hydrogen chloride, Cl 431.1; ΔH 908.4 - 957.1 = -48.7 kJ/mol